**Dissociation curves, calculated (isolated molecules, molecules kept rigid in the shapes that they have in contact, zero with the same shapes far apart, ±0.004 eV)**

CF (fluoromethane) and O=c1cc[nH]c(=O)[nH]1 (uracil), F···H

distance (Å)  interaction energy (eV)
1.49          -0.088
1.69          -0.285
1.89          -0.327
2.09          -0.306
2.29          -0.265
2.59          -0.203
2.89          -0.153
3.39          -0.098
3.89          -0.065
4.89          -0.033
5.89          -0.020
7.89          -0.009

O=c1cc[nH]c(=O)[nH]1 (uracil) and O=c1cc[nH]c(=O)[nH]1 (uracil), O···H

distance (Å)  interaction energy (eV)
1.36          -0.283
1.56          -0.786
1.76          -0.892
1.96          -0.836
2.16          -0.725
2.46          -0.553
2.76          -0.412
3.26          -0.255
3.76          -0.165
4.76          -0.079
5.76          -0.043
7.76          -0.017

C=C[C@@H](O)CO and N#Cc1ccccc1 (benzonitrile), H···N

distance (Å)  interaction energy (eV)
1.79          -0.144
1.99          -0.251
2.19          -0.275
2.39          -0.262
2.59          -0.234
2.89          -0.186
3.19          -0.143
3.69          -0.091
4.19          -0.058
5.19          -0.026
6.19          -0.014
8.19          -0.005

[C-]#[N+]CO and c1ccsc1 (thiophene), C···S

distance (Å)  interaction energy (eV)
3.31          -0.139
3.51          -0.256
3.71          -0.282
3.91          -0.268
4.11          -0.237
4.41          -0.186
4.71          -0.142
5.21          -0.090
5.71          -0.058
6.71          -0.026
7.71          -0.013
9.71          -0.005

O=C(O)CNCl and Cc1ccccc1 (toluene), Cl···C

distance (Å)  interaction energy (eV)
3.51          -0.144
3.71          -0.263
3.91          -0.291
4.11          -0.275
4.31          -0.243
4.61          -0.189
4.91          -0.144
5.41          -0.090
5.91          -0.058
6.91          -0.026
7.91          -0.013
9.91          -0.004

CC(O)(O)CO and S (hydrogen sulfide), H···S

distance (Å)  interaction energy (eV)
2.06          -0.119
2.26          -0.220
2.46          -0.244
2.66          -0.231
2.86          -0.203
3.16          -0.155
3.46          -0.113
3.96          -0.065
4.46          -0.037
5.46          -0.013
6.46          -0.005
8.46          -0.001